Interaction energies (calculated, gas phase, molecules kept rigid in the shapes that they have in contact, zero with the same shapes far apart, ±0.1 kcal/mol):

dimethyl sulfide (CSC) and 2-hydroxypyridine (Oc1ccccn1), S···H:

distance (Å),interaction energy (kcal/mol)
1.88,-2.4
2.08,-6.0
2.28,-6.8
2.48,-6.4
2.68,-5.5
2.98,-4.1
3.28,-2.9
3.78,-1.6
4.28,-0.9
5.28,-0.3
6.28,-0.1
8.28,0.0

OC=O and nitrogen (N#N), H···N:

distance (Å),interaction energy (kcal/mol)
1.83,-0.3
2.03,-1.6
2.23,-1.9
2.43,-1.8
2.63,-1.5
2.93,-1.1
3.23,-0.8
3.73,-0.4
4.23,-0.3
5.23,-0.1
6.23,0.0
8.23,0.0

C1=CCC=CC1 and methylamine (CN), C···N:

distance (Å),interaction energy (kcal/mol)
3.06,-1.5
3.26,-3.1
3.46,-3.4
3.66,-3.2
3.86,-2.8
4.16,-2.1
4.46,-1.5
4.96,-0.9
5.46,-0.5
6.46,-0.2
7.46,-0.1
9.46,0.0

O[C@@H]1C=C1S and chloromethane (CCl), S···Cl:

distance (Å),interaction energy (kcal/mol)
3.41,-1.7
3.61,-3.1
3.81,-3.4
4.01,-3.2
4.21,-2.8
4.51,-2.2
4.81,-1.6
5.31,-0.9
5.81,-0.5
6.81,-0.2
7.81,-0.1
9.81,0.0

CSC(C)(O)O and bromomethane (CBr), H···Br:

distance (Å),interaction energy (kcal/mol)
2.28,-3.8
2.48,-5.9
2.68,-6.4
2.88,-6.1
3.08,-5.4
3.38,-4.3
3.68,-3.3
4.18,-2.0
4.68,-1.3
5.68,-0.5
6.68,-0.2
8.68,-0.1

FC1=NOCC1 and acetonitrile (CC#N), O···C:

distance (Å),interaction energy (kcal/mol)
2.61,-4.4
2.81,-7.1
3.01,-7.7
3.21,-7.4
3.41,-6.6
3.71,-5.3
4.01,-4.2
4.51,-2.9
5.01,-2.0
6.01,-1.1
7.01,-0.6
9.01,-0.3